Calculated positions (Å), relaxed molecules. Atoms in no particular order

{"atoms": ["C", "H", "C", "H", "O", "H", "C", "O", "H", "H", "H", "C", "C", "C", "H", "C", "H", "C", "H", "H", "F", "H", "C", "C", "C", "C", "H", "C", "H"],
 "positions": [[0.149, 0.038, 0.679], [-1.555, 1.892, -1.365], [0.19, -3.363, -1.047], [-3.056, -3.284, -0.067], [3.147, 4.345, -0.071], [1.619, -1.804, -0.7], [0.211, 0.011, 2.177], [-0.736, 1.077, 0.284], [2.466, 3.981, -1.931], [-0.521, 0.513, -1.695], [0.867, -4.017, -1.575], [-0.618, 1.413, -1.077], [-2.04, -2.944, -0.19], [-0.455, 0.838, 2.978], [1.166, 2.718, 0.621], [-0.294, -1.3, 0.125], [0.692, 2.575, -2.41], [-1.124, -3.743, -0.855], [-2.304, -1.076, 0.83], [-1.096, 1.607, 2.576], [-1.532, -4.93, -1.332], [1.156, 0.247, 0.294], [0.596, -2.126, -0.552], [-1.612, -1.72, 0.304], [1.3, 2.907, -0.436], [2.382, 3.81, -0.842], [0.848, -0.763, 2.589], [0.517, 2.345, -1.362], [-0.366, 0.754, 4.051]]}

SMILES: C=C[C@H](OC/C=C/C=O)c1ccc(F)cc1

---

{"atoms": ["H", "H", "C", "H", "H", "O", "C", "C", "H", "C", "C", "C", "H", "H", "C", "C", "H", "C", "H", "O", "C", "O", "N", "C"],
 "positions": [[-0.54, 3.304, -3.309], [-0.503, -2.511, 4.836], [0.674, -0.591, 1.726], [1.647, 1.513, -1.793], [2.195, -2.071, 1.521], [-1.192, -0.092, -1.864], [0.922, -2.428, 3.235], [-0.592, 1.162, -3.808], [-0.922, 0.782, 2.114], [-0.689, 2.594, -4.111], [1.35, -1.736, 2.105], [-0.282, 0.706, -2.445], [-1.684, -0.456, 4.128], [-1.302, 2.916, -4.943], [-0.836, -0.815, 3.563], [0.398, 0.196, -0.458], [1.442, -3.325, 3.54], [-0.17, -1.971, 3.962], [-1.152, 0.461, -4.416], [1.17, 0.125, 0.636], [-0.414, -0.114, 2.441], [0.47, 1.839, -4.469], [-0.749, -0.422, -0.576], [0.76, 0.936, -1.615]]}

SMILES: c1ccc(Oc2cc([C@H]3CO3)on2)cc1

---

{"atoms": ["C", "C", "H", "H", "C", "H", "O", "C", "H", "H", "O", "C", "C", "O", "H", "C", "H", "H", "C", "N", "Cl", "C", "C"],
 "positions": [[-0.548, 2.278, -1.273], [-0.034, 1.19, -0.562], [-1.925, -3.879, 1.485], [-0.237, 4.305, -1.935], [-0.502, -1.161, 0.162], [1.648, 0.497, 0.6], [-0.148, -2.949, 2.903], [-1.072, -3.585, 0.883], [-1.517, 2.19, -1.744], [-1.778, -0.022, -1.01], [-2.472, -2.314, -0.49], [1.405, 3.564, -0.777], [-1.429, -2.303, 0.126], [1.193, -3.672, 1.355], [-0.805, -4.356, 0.168], [0.161, 3.466, -1.385], [2.911, 2.598, 0.404], [0.424, -1.259, 0.709], [1.222, 1.32, 0.044], [0.084, -3.406, 1.795], [2.306, 5.031, -0.911], [-0.827, -0.03, -0.486], [1.942, 2.498, -0.061]]}

SMILES: O=C(/C=C/c1ccc(Cl)cc1)C[N+](=O)[O-]